Computed conformers (isolated molecules, atoms numbered as in the SMILES, hydrogens last, machine-learned potential, ±0.4 kJ/mol)

C=C[C@@H](CC)S/C=C/CO

| conformer | shape | relative energy (kJ/mol) |
| --- | --- | --- |
| 1 | C1-C2-C3-C4 128°; C2-C3-C4-C5 -64°; C2-C3-S6-C7 63°; C3-S6-C7-C8 146°; C7-C8-C9-O10 -4° | 0.00 |
| 2 | C1-C2-C3-C4 -9°; C2-C3-C4-C5 -172°; C2-C3-S6-C7 -65°; C3-S6-C7-C8 -150°; C7-C8-C9-O10 115° | 0.16 |
| 3 | C1-C2-C3-C4 127°; C2-C3-C4-C5 -65°; C2-C3-S6-C7 63°; C3-S6-C7-C8 147°; C7-C8-C9-O10 125° | 2.78 |
| 4 | C1-C2-C3-C4 123°; C2-C3-C4-C5 -174°; C2-C3-S6-C7 62°; C3-S6-C7-C8 -169°; C7-C8-C9-O10 7° | 4.33 |

C=C[C@@H](CC)S/C=C\CO

| conformer | shape | relative energy (kJ/mol) |
| --- | --- | --- |
| 1 | C1-C2-C3-C4 125°; C2-C3-C4-C5 -173°; C2-C3-S6-C7 63°; C3-S6-C7-C8 153°; C7-C8-C9-O10 -131° | 0.00 |
| 2 | C1-C2-C3-C4 124°; C2-C3-C4-C5 -176°; C2-C3-S6-C7 62°; C3-S6-C7-C8 -157°; C7-C8-C9-O10 129° | 1.23 |
| 3 | C1-C2-C3-C4 123°; C2-C3-C4-C5 -66°; C2-C3-S6-C7 61°; C3-S6-C7-C8 -157°; C7-C8-C9-O10 146° | 3.59 |
| 4 | C1-C2-C3-C4 125°; C2-C3-C4-C5 -66°; C2-C3-S6-C7 173°; C3-S6-C7-C8 153°; C7-C8-C9-O10 -135° | 4.18 |

CC(=O)O[C@@H](O)[C@H](O)C=O

| conformer | shape | relative energy (kJ/mol) |
| --- | --- | --- |
| 1 | C1-C2-O4-C5 177°; C2-O4-C5-O6 67°; O4-C5-O6-H15 -71°; O4-C5-C7-O8 70°; C5-C7-O8-H17 -122°; hydrogen bond O6-H···O3 2.16 Å; hydrogen bond O8-H···O10 2.04 Å | 0.00 |
| 2 | C1-C2-O4-C5 177°; C2-O4-C5-O6 64°; O4-C5-O6-H15 -69°; O4-C5-C7-O8 -72°; C5-C7-O8-H17 -37°; hydrogen bond O6-H···O3 2.10 Å; hydrogen bond O8-H···O6 2.14 Å | 10.13 |
| 3 | C1-C2-O4-C5 -179°; C2-O4-C5-O6 67°; O4-C5-O6-H15 -77°; O4-C5-C7-O8 172°; C5-C7-O8-H17 -122°; hydrogen bond O6-H···O3 2.22 Å; hydrogen bond O8-H···O10 2.02 Å | 10.21 |
| 4 | C1-C2-O4-C5 170°; C2-O4-C5-O6 -68°; O4-C5-O6-H15 102°; O4-C5-C7-O8 -96°; C5-C7-O8-H17 66°; hydrogen bond O6-H···O8 2.05 Å; hydrogen bond O8-H···O3 1.83 Å | 10.39 |

CS(=O)(=O)C(=O)C(=O)CC#N

| conformer | shape | relative energy (kJ/mol) |
| --- | --- | --- |
| 1 | C1-S2-C5-O6 1°; S2-C5-C7-O8 180°; C5-C7-C9-C10 -179° | 0.00 |
| 2 | C1-S2-C5-O6 -44°; S2-C5-C7-O8 110°; C5-C7-C9-C10 -20° | 1.51 |
| 3 | C1-S2-C5-O6 -7°; S2-C5-C7-O8 -134°; C5-C7-C9-C10 62° | 4.47 |

CS(=O)(=O)c1ccc(-c2ccc(N)cc2)o1

| conformer | shape | relative energy (kJ/mol) |
| --- | --- | --- |
| 1 | C1-S2-C5-C6 -109°; C7-C8-C9-C10 11°; C11-C12-N13-H24 -26° | 0.00 |
| 2 | C1-S2-C5-C6 -111°; C7-C8-C9-C10 11°; C11-C12-N13-H24 158° | 0.23 |

c1[nH]cc2c1CCCCCC2

| conformer | shape | relative energy (kJ/mol) |
| --- | --- | --- |
| 1 | differs in other angles | 0.00 |
| 2 | differs in other angles | 16.20 |
| 3 | differs in other angles | 19.17 |
| 4 | differs in other angles | 23.41 |